## Conformers (calculated, isolated molecules, atoms numbered as in the SMILES, hydrogens last, ±0.1 kcal/mol)

### COC(=O)/C(=C\OC(F)(F)F)C1CC1

conformer: shape | energy above the lowest (kcal/mol)
1: C1-O2-C3-O4 1°; O2-C3-C5-C6 14°; C5-C6-O7-C8 179°; C6-O7-C8-F9 180°; C3-C5-C12-C13 153° | 0.00
2: C1-O2-C3-O4 0°; O2-C3-C5-C6 167°; C5-C6-O7-C8 180°; C6-O7-C8-F9 60°; C3-C5-C12-C13 -79° | 0.41

### Fc1ccc(CSSCBr)cc1

1: C4-C5-C6-S7 72°; C5-C6-S7-S8 59°; C6-S7-S8-C9 -89°; S7-S8-C9-Br10 -67° | 0.00
2: C4-C5-C6-S7 76°; C5-C6-S7-S8 56°; C6-S7-S8-C9 91°; S7-S8-C9-Br10 -79° | 0.13
3: C4-C5-C6-S7 89°; C5-C6-S7-S8 -177°; C6-S7-S8-C9 -93°; S7-S8-C9-Br10 74° | 0.72
4: C4-C5-C6-S7 75°; C5-C6-S7-S8 63°; C6-S7-S8-C9 87°; S7-S8-C9-Br10 70° | 2.20
5: C4-C5-C6-S7 89°; C5-C6-S7-S8 -180°; C6-S7-S8-C9 -86°; S7-S8-C9-Br10 -72° | 2.28